## Calculated conformers (isolated molecules, atoms numbered as in the SMILES, hydrogens last, machine-learned potential, ±0.4 kJ/mol)

### CC(=O)CCC(=O)/N=C\c1ccc(N)cc1

conformer,shape,relative energy (kJ/mol)
1,C1-C2-C4-C5 -145°; C2-C4-C5-C6 64°; C4-C5-C6-O7 -3°; C5-C6-N8-C9 95°; N8-C9-C10-C11 -177°,0.00
2,C1-C2-C4-C5 -143°; C2-C4-C5-C6 64°; C4-C5-C6-O7 -3°; C5-C6-N8-C9 90°; N8-C9-C10-C11 6°,0.02
3,C1-C2-C4-C5 -178°; C2-C4-C5-C6 -176°; C4-C5-C6-O7 -4°; C5-C6-N8-C9 -85°; N8-C9-C10-C11 161°,12.66

### CC(=O)/N=C/C(C)(C)C

conformer,shape,relative energy (kJ/mol)
1,C1-C2-N4-C5 -134°; N4-C5-C6-C7 -123°,0.00
2,C1-C2-N4-C5 -128°; N4-C5-C6-C7 125°,0.05
3,C1-C2-N4-C5 179°; N4-C5-C6-C7 1°,5.95

### CC(=O)/N=C\C1CC1

conformer,shape,relative energy (kJ/mol)
1,C1-C2-N4-C5 114°; N4-C5-C6-C7 150°,0.00
2,C1-C2-N4-C5 -110°; N4-C5-C6-C7 143°,0.08
3,C1-C2-N4-C5 119°; N4-C5-C6-C7 150°,0.15
4,C1-C2-N4-C5 -110°; N4-C5-C6-C7 18°,8.33